Bond lengths and angles (calculated, isolated molecules, atoms numbered as in the SMILES, hydrogens last)

FC(F)(F)O[C@@H]1OCCC[C@@H]1Oc1cccn1C[C@@H]1NCCCS1

bond: length (Å)
- F1-C2: 1.327
- C2-F3: 1.338
- C2-F4: 1.332
- C2-O5: 1.340
- O5-C6: 1.436
- C6-O7: 1.387
- O7-C8: 1.434
- C8-C9: 1.516
- C9-C10: 1.526
- C10-C11: 1.513
- C11-O12: 1.414
- O12-C13: 1.357
- C13:C14: 1.374
- C14:C15: 1.428
- C15:C16: 1.367
- C16:N17: 1.381
- N17-C18: 1.445
- C18-C19: 1.523
- C19-N20: 1.436
- N20-C21: 1.465
- C21-C22: 1.536
- C22-C23: 1.520
- C23-S24: 1.817
- C11-C6: 1.526
- N17:C13: 1.365
- S24-C19: 1.850
- C6-H25: 1.087
- C8-H26: 1.086
- C8-H27: 1.091
- C9-H28: 1.092
- C9-H29: 1.090
- C10-H30: 1.089
- C10-H31: 1.091
- C11-H32: 1.093
- C14-H33: 1.075
- C15-H34: 1.076
- C16-H35: 1.075
- C18-H36: 1.088
- C18-H37: 1.090
- C19-H38: 1.092
- N20-H39: 1.013
- C21-H40: 1.090
- C21-H41: 1.091
- C22-H42: 1.091
- C22-H43: 1.091
- C23-H44: 1.088
- C23-H45: 1.091

angle: value (degrees)
- F1-C2-F3: 107.2
- F1-C2-F4: 108.4
- F1-C2-O5: 108.1
- F3-C2-F4: 106.9
- F3-C2-O5: 112.5
- F4-C2-O5: 113.5
- C2-O5-C6: 117.5
- O5-C6-O7: 112.2
- O5-C6-C11: 105.8
- O7-C6-C11: 111.0
- C6-O7-C8: 113.8
- O7-C8-C9: 111.7
- C8-C9-C10: 110.3
- C9-C10-C11: 108.3

FC(F)(F)O[C@@H]1OCCC[C@@H]1Oc1cccn1C[C@H]1NCCCS1

bond: length (Å)
- F1-C2: 1.319
- C2-F3: 1.343
- C2-F4: 1.332
- C2-O5: 1.341
- O5-C6: 1.411
- C6-O7: 1.393
- O7-C8: 1.425
- C8-C9: 1.517
- C9-C10: 1.525
- C10-C11: 1.526
- C11-O12: 1.418
- O12-C13: 1.352
- C13:C14: 1.374
- C14:C15: 1.428
- C15:C16: 1.368
- C16:N17: 1.383
- N17-C18: 1.447
- C18-C19: 1.526
- C19-N20: 1.442
- N20-C21: 1.460
- C21-C22: 1.525
- C22-C23: 1.520
- C23-S24: 1.811
- C11-C6: 1.519
- N17:C13: 1.365
- S24-C19: 1.834
- C6-H25: 1.099
- C8-H26: 1.086
- C8-H27: 1.098
- C9-H28: 1.090
- C9-H29: 1.090
- C10-H30: 1.094
- C10-H31: 1.088
- C11-H32: 1.093
- C14-H33: 1.075
- C15-H34: 1.076
- C16-H35: 1.075
- C18-H36: 1.088
- C18-H37: 1.089
- C19-H38: 1.094
- N20-H39: 1.015
- C21-H40: 1.090
- C21-H41: 1.094
- C22-H42: 1.092
- C22-H43: 1.093
- C23-H44: 1.093
- C23-H45: 1.089

angle: value (degrees)
- F1-C2-F3: 108.1
- F1-C2-F4: 108.8
- F1-C2-O5: 108.1
- F3-C2-F4: 106.4
- F3-C2-O5: 112.0
- F4-C2-O5: 113.3
- C2-O5-C6: 115.8
- O5-C6-O7: 107.4
- O5-C6-C11: 108.6
- O7-C6-C11: 112.5
- C6-O7-C8: 110.9
- O7-C8-C9: 111.0
- C8-C9-C10: 109.9
- C9-C10-C11: 110.0